## Calculated conformers of C=Cc1cccc(OCS(C)(=O)=O)c1 (isolated molecules, atoms numbered as in the SMILES, hydrogens last, ±0.4 kJ/mol)

conformer: shape | energy above the lowest (kJ/mol)
1: C1-C2-C3-C4 169°; C6-C7-O8-C9 152°; C7-O8-C9-S10 100°; O8-C9-S10-C11 52° | 0.00
2: C1-C2-C3-C4 0°; C6-C7-O8-C9 154°; C7-O8-C9-S10 100°; O8-C9-S10-C11 54° | 2.25
3: C1-C2-C3-C4 173°; C6-C7-O8-C9 -28°; C7-O8-C9-S10 101°; O8-C9-S10-C11 54° | 2.25